Reaction enthalpies from bond strengths, computed (gas phase, 298.15 K, bond dissociation enthalpies in kJ/mol, machine-learned potential, ±2 kJ/mol)

O=C(O)CC(=O)OC(=O)CC1CCC1 + BrBr → BrC1CCC1 + O=C(O)CC(=O)OC(=O)CBr; broken C-C in O=C(O)CC(=O)OC(=O)CC1CCC1 366, Br-Br in BrBr 192; formed C-Br in BrC1CCC1 306, C-Br in O=C(O)CC(=O)OC(=O)CBr 260; ΔH 558 - 566 = -8 kJ/mol

O=C(O)CCC(=O)OC(=O)CBr + CCl → CBr + O=C(O)CCC(=O)OC(=O)CCl; broken Br-C in O=C(O)CCC(=O)OC(=O)CBr 258, C-Cl in CCl 350; formed Br-C in CBr 294, C-Cl in O=C(O)CCC(=O)OC(=O)CCl 317; ΔH 608 - 611 = -3 kJ/mol

O=CCC(=O)OC(=O)Cc1ccc([N+](=O)[O-])cc1 + ClCl → O=CCC(=O)OC(=O)CCl + O=[N+]([O-])c1ccc(Cl)cc1; broken C-C in O=CCC(=O)OC(=O)Cc1ccc([N+](=O)[O-])cc1 418, Cl-Cl in ClCl 242; formed C-Cl in O=CCC(=O)OC(=O)CCl 321, C-Cl in O=[N+]([O-])c1ccc(Cl)cc1 404; ΔH 660 - 725 = -65 kJ/mol

C#CCC(=O)OC(C)C + CCl → CC(=O)OC(C)C + C#CCCl; broken C-C in C#CCC(=O)OC(C)C 331, C-Cl in CCl 350; formed C-C in CC(=O)OC(C)C 391, C-Cl in C#CCCl 291; ΔH 681 - 682 = -1 kJ/mol

C#CCC(=O)OC(C)Cc1ccncc1 + [H][H] → Cc1ccncc1 + C#CCC(=O)OCC; broken C-C in C#CCC(=O)OC(C)Cc1ccncc1 329, H-H in [H][H] 435; formed C-H in Cc1ccncc1 380, C-H in C#CCC(=O)OCC 410; ΔH 764 - 790 = -26 kJ/mol

C#CCC(C)OC(=O)CC=O + CCl → CCC(C)OC(=O)CC=O + C#CCl; broken C-C in C#CCC(C)OC(=O)CC=O 527, C-Cl in CCl 350; formed C-C in CCC(C)OC(=O)CC=O 380, C-Cl in C#CCl 459; ΔH 877 - 839 = 38 kJ/mol

C#CCC(C)OC(=O)COC(C)=O + O → C#CCC(C)O + CC(=O)OCC(=O)O; broken C-O in C#CCC(C)OC(=O)COC(C)=O 391, O-H in O 496; formed C-O in C#CCC(C)O 408, O-H in CC(=O)OCC(=O)O 466; ΔH 887 - 874 = 13 kJ/mol